Calculated proton affinities (isolated molecules, 298.15 K, ±2 kJ/mol)

**C#Cc1ccnc(C(=O)O)c1**

| ion formed | atom | proton affinity (kJ/mol) |
| --- | --- | --- |
| C#Cc1cc[nH+]c(C(=O)O)c1 | N | 915.3 |
| C#Cc1ccnc(C(O)=[OH+])c1 | O | 843.5 |

**CC(O)C(O)c1ccc(N)cc1**

| ion formed | atom | proton affinity (kJ/mol) |
| --- | --- | --- |
| CC(O)C(O)c1ccc([NH3+])cc1 | N | 883.3 |
| CC(O)C([OH2+])c1ccc(N)cc1 | O | 862.8 |
| CC([OH2+])C(O)c1ccc(N)cc1 | O | 850.3 |

**C=CCC(=O)Nc1cccc(C(=O)O)c1**

| ion formed | atom | proton affinity (kJ/mol) |
| --- | --- | --- |
| C=CCC(=[OH+])Nc1cccc(C(=O)O)c1 | O | 888.4 |
| C=CCC(=O)Nc1cccc(C(O)=[OH+])c1 | O | 850.3 |